**Calculated enthalpies of isomers of C13H17N5O3S (isolated molecules, 298.15 K, ±0.014 eV)**

isomer	enthalpy above the lowest of these (eV)
CS(=O)(=O)[C@]1(C(=O)[C@H]2C[C@H]2/C=N/c2cncnn2)CCNC1	0.054
CS(=O)(=O)[C@]1(C(=O)[C@H]2C[C@@H]2/C=N\c2cncnn2)CCNC1	0.026
CS(=O)(=O)[C@]1(C(=O)[C@H]2C[C@@H]2/C=N/c2cncnn2)CCNC1	0.014
CS(=O)(=O)[C@]1(C(=O)[C@@H]2C[C@H]2/C=N\c2cncnn2)CCNC1	0.000